Calculated proton affinities (isolated molecules, 298.15 K, ±1.8 kJ/mol):

C#CCC(=O)CC

ion formed: atom, proton affinity (kJ/mol)
C#CCC(=[OH+])CC: O, 832

CCCC=N

CCCC=[NH2+]: N, 923

Cc1ccncc1CO

Cc1cc[nH+]cc1CO: N, 964
Cc1ccncc1C[OH2+]: O, 783